**Enthalpies of homolysis, calculated (isolated molecules, 298.15 K, some bonds left out, ±2 kJ/mol)**

CC(=O)c1cnno1

bond: radicals formed, enthalpy of homolysis (kJ/mol)
C-C: [CH3] + O=[C]c1cnno1, 375
C-H: [CH2]C(=O)c1cnno1 + [H], 401
C-H: CC(=O)c1[c]nno1 + [H], 514

CC(=O)Oc1cc(C)cc(CO)c1

C-C: [CH3] + Cc1cc(CO)cc(O[C]=O)c1, 391
C-O: C[C]=O + Cc1cc([O])cc(CO)c1, 317
C-O: CC([O])=O + Cc1c[c]cc(CO)c1, 419
C-C: CC(=O)Oc1c[c]cc(CO)c1 + [CH3], 433
C-C: CC(=O)Oc1c[c]cc(C)c1 + [CH2]O, 416
C-O: [CH2]c1cc(C)cc(OC(C)=O)c1 + [OH], 340
C-H: [CH2]C(=O)Oc1cc(C)cc(CO)c1 + [H], 412
C-H: CC(=O)Oc1[c]c(C)cc(CO)c1 + [H], 476
C-H: [CH2]c1cc(CO)cc(OC(C)=O)c1 + [H], 376
C-H: CC(=O)Oc1cc(C)[c]c(CO)c1 + [H], 476
C-H: CC(=O)Oc1cc(C)cc([CH]O)c1 + [H], 349
O-H: CC(=O)Oc1cc(C)cc(C[O])c1 + [H], 440
C-H: CC(=O)Oc1[c]c(CO)cc(C)c1 + [H], 477